Computed tautomeric equilibria (isolated molecules, 298.15 K, from a machine-learned potential, ±3 kJ/mol):

{"tautomer_a": "COCC=NC(=O)CCOC", "tautomer_b": "COCC=NC(O)=CCOC", "delta_h_a_to_b_kj_per_mol": 45.5, "delta_g_a_to_b_kj_per_mol": 46.3, "b_at_equilibrium": "<1"}
{"tautomer_a": "CC(=O)C(=O)Cc1ccc(C#N)cc1", "tautomer_b": "C=C(O)C(O)=Cc1ccc(C#N)cc1", "delta_h_a_to_b_kj_per_mol": 62.8, "delta_g_a_to_b_kj_per_mol": 66.9, "b_at_equilibrium": "<1"}
{"tautomer_a": "CC(=O)C(=O)Cc1ccc(C#N)cc1", "tautomer_b": "CC(=O)C(O)=Cc1ccc(C#N)cc1", "delta_h_a_to_b_kj_per_mol": -8.5, "delta_g_a_to_b_kj_per_mol": -4.5, "b_at_equilibrium": 86}
{"tautomer_a": "CC(=O)C(=O)Cc1ccc(C#N)cc1", "tautomer_b": "C=C(O)C(=O)Cc1ccc(C#N)cc1", "delta_h_a_to_b_kj_per_mol": 22.3, "delta_g_a_to_b_kj_per_mol": 27.1, "b_at_equilibrium": "<1"}
{"tautomer_a": "O=C(O)CC(O)CCCl", "tautomer_b": "OC(O)=CC(O)CCCl", "delta_h_a_to_b_kj_per_mol": 100.0, "delta_g_a_to_b_kj_per_mol": 102.5, "b_at_equilibrium": "<1"}